**Conformers, computed (isolated molecules, atoms numbered as in the SMILES, hydrogens last, ±0.1 kcal/mol)**

C#CN(NC(=O)O)[C@@]1(C)C[C@H](NS(=O)(=O)[C@@H]2NCCCCO2)CO1:

conformer,shape,energy above the lowest (kcal/mol)
1,C2-N3-N4-C5 -97°; N3-N4-C5-O6 169°; N4-C5-O7-H27 -178°; C2-N3-C8-C9 45°; C10-C11-N12-S13 157°,0.00
2,C2-N3-N4-C5 49°; N3-N4-C5-O6 12°; N4-C5-O7-H27 -178°; C2-N3-C8-C9 -80°; C10-C11-N12-S13 161°,2.20
3,C2-N3-N4-C5 -93°; N3-N4-C5-O6 163°; N4-C5-O7-H27 -178°; C2-N3-C8-C9 38°; C10-C11-N12-S13 76°,3.47
4,C2-N3-N4-C5 105°; N3-N4-C5-O6 19°; N4-C5-O7-H27 -177°; C2-N3-C8-C9 68°; C10-C11-N12-S13 99°,3.75
5,C2-N3-N4-C5 52°; N3-N4-C5-O6 14°; N4-C5-O7-H27 -178°; C2-N3-C8-C9 -88°; C10-C11-N12-S13 145°,5.76

C#CN(NC(F)(F)F)c1ncn[nH]1:

conformer,shape,energy above the lowest (kcal/mol)
1,C2-N3-N4-C5 109°; N3-N4-C5-F6 52°; C2-N3-C9-N10 156°,0.00
2,C2-N3-N4-C5 87°; N3-N4-C5-F6 66°; C2-N3-C9-N10 -16°,1.16
3,C2-N3-N4-C5 83°; N3-N4-C5-F6 65°; C2-N3-C9-N10 171°,2.87

C#CN(NC(F)(F)F)c1nn[nH]n1:

conformer,shape,energy above the lowest (kcal/mol)
1,C2-N3-N4-C5 -111°; N3-N4-C5-F6 69°; C2-N3-C9-N10 -155°,0.00
2,C2-N3-N4-C5 112°; N3-N4-C5-F6 -69°; C2-N3-C9-N10 -24°,0.72
3,C2-N3-N4-C5 86°; N3-N4-C5-F6 -57°; C2-N3-C9-N10 -13°,1.12

C#CN(N[C@@H](O)N(CO)Nc1cnc(OC(F)(F)F)s1)C(C)(C)C:

conformer,shape,energy above the lowest (kcal/mol)
1,C2-N3-N4-C5 80°; N3-N4-C5-O6 56°; N4-C5-O6-H28 -41°; N4-C5-N7-C8 168°; C5-N7-C8-O9 70°; hydrogen bond O9-H···O6 2.17 Å,0.00
2,C2-N3-N4-C5 79°; N3-N4-C5-O6 59°; N4-C5-O6-H28 -42°; N4-C5-N7-C8 171°; C5-N7-C8-O9 -168°,2.50
3,C2-N3-N4-C5 80°; N3-N4-C5-O6 56°; N4-C5-O6-H28 -38°; N4-C5-N7-C8 158°; C5-N7-C8-O9 65°; hydrogen bond N10-H···O6 2.13 Å,2.65
4,C2-N3-N4-C5 -66°; N3-N4-C5-O6 149°; N4-C5-O6-H28 85°; N4-C5-N7-C8 35°; C5-N7-C8-O9 65°,3.30
5,C2-N3-N4-C5 84°; N3-N4-C5-O6 71°; N4-C5-O6-H28 47°; N4-C5-N7-C8 168°; C5-N7-C8-O9 -176°,5.53

C#CN(Nc1nnsn1)C(C)=O:

conformer,shape,energy above the lowest (kcal/mol)
1,C2-N3-N4-C5 104°; N3-N4-C5-N6 160°; C2-N3-C10-C11 3°,0.00
2,C2-N3-N4-C5 106°; N3-N4-C5-N6 -26°; C2-N3-C10-C11 4°,0.47
3,C2-N3-N4-C5 68°; N3-N4-C5-N6 -154°; C2-N3-C10-C11 -173°,2.20
4,C2-N3-N4-C5 67°; N3-N4-C5-N6 36°; C2-N3-C10-C11 -173°,2.87

C#CN(O)C(=O)c1cc(S(=O)(=O)Nc2c[nH]c(C)c2)on1:

conformer,shape,energy above the lowest (kcal/mol)
1,C2-N3-O4-H23 170°; C2-N3-C5-O6 -170°; N3-C5-C7-C8 -158°; C8-C9-S10-O11 5°; C9-S10-N13-C14 52°; hydrogen bond O4-H···O6 1.89 Å,0.00
2,C2-N3-O4-H23 -175°; C2-N3-C5-O6 175°; N3-C5-C7-C8 171°; C8-C9-S10-O11 -2°; C9-S10-N13-C14 -52°; hydrogen bond O4-H···O6 1.88 Å,0.01
3,C2-N3-O4-H23 178°; C2-N3-C5-O6 -178°; N3-C5-C7-C8 -179°; C8-C9-S10-O11 1°; C9-S10-N13-C14 53°; hydrogen bond O4-H···O6 1.88 Å,0.05
4,C2-N3-O4-H23 171°; C2-N3-C5-O6 -171°; N3-C5-C7-C8 -157°; C8-C9-S10-O11 0°; C9-S10-N13-C14 55°; hydrogen bond O4-H···O6 1.90 Å,0.57
5,C2-N3-O4-H23 180°; C2-N3-C5-O6 180°; N3-C5-C7-C8 179°; C8-C9-S10-O11 132°; C9-S10-N13-C14 54°; hydrogen bond O4-H···O6 1.88 Å,0.67